Relaxed molecules, calculated positions (Å). Atoms in the order of the SMILES, hydrogens last

**OC[C@@H](O)Cc1ccc(C(F)(F)F)cc1**

26
OC[C@@H](O)Cc1ccc(C(F)(F)F)cc1
O -0.891 -0.475 4.548
C -1.003 0.525 3.560
C -0.482 0.045 2.224
O -1.292 -1.077 1.889
C -0.567 1.135 1.157
C -0.074 0.642 -0.173
C -0.962 0.130 -1.120
C -0.500 -0.380 -2.328
C 0.864 -0.384 -2.596
C 1.362 -0.887 -3.917
F 1.432 0.096 -4.827
F 2.589 -1.411 -3.821
F 0.564 -1.830 -4.428
C 1.764 0.122 -1.664
C 1.292 0.628 -0.461
H -1.292 -1.267 4.178
H -0.421 1.379 3.903
H -2.045 0.841 3.436
H 0.559 -0.274 2.345
H -0.923 -1.502 1.111
H -1.606 1.459 1.076
H 0.030 1.989 1.482
H -2.023 0.134 -0.910
H -1.194 -0.776 -3.055
H 2.823 0.115 -1.876
H 1.993 1.020 0.265

**CCCC#CC1CC1**

20
CCCC#CC1CC1
C -2.666 0.030 -0.082
C -2.187 1.325 -0.720
C -0.975 1.921 0.000
C 0.199 1.048 -0.049
C 1.154 0.311 -0.115
C 2.285 -0.577 -0.176
C 2.055 -2.065 -0.061
C 2.700 -1.326 1.069
H -2.959 0.197 0.956
H -1.873 -0.716 -0.089
H -3.523 -0.380 -0.612
H -1.926 1.151 -1.765
H -2.991 2.064 -0.709
H -0.718 2.884 -0.443
H -1.233 2.113 1.044
H 3.082 -0.268 -0.835
H 1.033 -2.387 0.067
H 2.672 -2.709 -0.669
H 3.758 -1.464 1.231
H 2.113 -1.149 1.956

**C[C@@H](Br)c1ccncc1**

17
C[C@@H](Br)c1ccncc1
C -2.269 -0.600 0.390
C -1.409 0.554 -0.082
Br -1.716 2.104 1.091
C 0.060 0.260 -0.120
C 0.811 0.579 -1.244
C 2.167 0.273 -1.265
N 2.808 -0.316 -0.254
C 2.079 -0.614 0.825
C 0.721 -0.351 0.942
H -2.111 -1.457 -0.266
H -3.321 -0.325 0.368
H -2.013 -0.890 1.407
H -1.735 0.906 -1.056
H 0.351 1.062 -2.096
H 2.766 0.512 -2.134
H 2.611 -1.088 1.640
H 0.201 -0.611 1.853